**Tautomers (calculated, gas phase, 298.15 K, ±1.4 to 3 kJ/mol)**

tautomer A,tautomer B,ΔH (A to B) (kJ/mol),ΔG (A to B) (kJ/mol),B at equilibrium (%)
COP(=O)(CC(=O)OCN(C)C)OC,COP(=O)(C=C(O)OCN(C)C)OC,57.6,59.0,<1
CC(=O)Oc1cc2cccc(N)c2[nH]1,C=C(O)Oc1cc2cccc(N)c2[nH]1,111.2,112.8,<1
Cc1ncc(CN)cn1,C=C1N=CC(CN)=CN1,101.1,103.3,<1
C=CC=C(CC=C)C(=O)c1ccc(N)cc1,C=CC=C(CC=C)C(=O)C1=CCC(=N)C=C1,119.6,116.6,<1
C=CC=C(CC=C)C(=O)c1ccc(N)cc1,C=CC=C(CC=C)C(=O)C1C=CC(=N)C=C1,122.8,122.3,<1
C=CC=C(CC=C)C(=O)c1ccc(N)cc1,C=CC=C(CC=C)C(O)=C1C=CC(=N)C=C1,113.1,112.3,<1
CC(O)CC(=O)O,CC(O)C=C(O)O,104.4,102.6,<1
O=CCC(O)CCl,OC=CC(O)CCl,31.7,33.4,<1